Reaction enthalpies from bond strengths (computed, isolated molecules, 298.15 K, bond dissociation enthalpies in kJ/mol, ±2 kJ/mol):

CN(C)CCCC(C)(C)C + methane, C -> trimethylamine, CN(C)C + CCCC(C)(C)C: ΔH 15.5 kJ/mol
  broken: N-C in CN(C)CCCC(C)(C)C 331.7, C-H in methane, C 438.0
  formed: N-C in trimethylamine, CN(C)C 329.9, C-H in CCCC(C)(C)C 424.3

CC(=O)NC(C)(C)CC(C)(C)C + ammonia, N -> CC(C)(C)N + CC(=O)NC(C)(C)C: ΔH 5.2 kJ/mol
  broken: C-C in CC(=O)NC(C)(C)CC(C)(C)C 347.5, N-H in ammonia, N 448.6
  formed: C-N in CC(C)(C)N 359.0, C-H in CC(=O)NC(C)(C)C 431.9